Electron affinities of radicals, computed (gas phase, 298.15 K, machine-learned potential, ±0.6 kcal/mol)

radical,anion,electron affinity (kcal/mol)
[CH2]C(=O)Nc1cscc1C(N)=O,[CH2-]C(=O)Nc1cscc1C(N)=O,49.7
CN(Cc1ccc(Cl)cc1)C(=O)[CH]B(O)O,CN(Cc1ccc(Cl)cc1)C(=O)[CH-]B(O)O,59.5
COC(=O)[CH]C(=O)N(C)Cc1ccccc1,COC(=O)[CH-]C(=O)N(C)Cc1ccccc1,60.1
COC(=O)c1cccc(OC[S])c1,COC(=O)c1cccc(OC[S-])c1,61.4
[S]c1cnc(-c2ccccc2)cn1,[S-]c1cnc(-c2ccccc2)cn1,68.3
CC(=O)[N]c1cscc1C(N)=O,CC(=O)[N-]c1cscc1C(N)=O,73.4
CC(=O)Nc1cscc1C([NH])=O,CC(=O)Nc1cscc1C([NH-])=O,83.4
CN(Cc1ccc(Cl)cc1)C(=O)CB([O])O,CN(Cc1ccc(Cl)cc1)C(=O)CB([O-])O,85.0